# Vibrations of OC1=C[C@@H](O)C1, C4H6O2 (computed, isolated molecules, harmonic)

Vibrational wavenumbers, cm⁻¹: 136, 312, 352, 411, 469, 487, 495, 678, 786, 825, 947, 994, 1011, 1082, 1115, 1149, 1189, 1244, 1268, 1283, 1425, 1439, 1488, 1685, 3065, 3101, 3124, 3218, 3821, 3822
Zero-point energy: 60.6 kcal/mol
Entropy at 298.15 K (vibrations below 60 cm^-1 counted as 60): 315.1 J/(mol K)
Rotational constants (GHz): 9.984, 2.433, 2.158